Reaction enthalpies from bond strengths (computed, isolated molecules, 298.15 K, bond dissociation enthalpies in kJ/mol, from a machine-learned potential, ±2 kJ/mol)

CC1CCCC1 (methylcyclopentane) + BrBr (bromine) -> CC1CCC(Br)C1 + Br (hydrogen bromide)
Broken: C-H in CC1CCCC1 (methylcyclopentane) 402, Br-Br in BrBr (bromine) 192
Formed: C-Br in CC1CCC(Br)C1 288, H-Br in Br (hydrogen bromide) 365
ΔH = 594 - 653 = -59 kJ/mol

C=COCCC(C)=O + ClCl (chlorine) -> CC(=O)Cl (acetyl chloride) + C=COCCCl
Broken: C-C in C=COCCC(C)=O 353, Cl-Cl in ClCl (chlorine) 242
Formed: C-Cl in CC(=O)Cl (acetyl chloride) 352, C-Cl in C=COCCCl 354
ΔH = 595 - 706 = -111 kJ/mol